# Electron affinities of radicals (computed, gas phase, 298.15 K, from a machine-learned potential, ±0.6 kcal/mol)

radical,anion,electron affinity (kcal/mol)
C=C(C)[C](c1ccccc1)S(C)=O,C=C(C)[C-](c1ccccc1)S(C)=O,44.3
[CH2]S(=O)C(C(=C)C)c1ccccc1,C=C(C)C(c1ccccc1)S([CH2-])=O,44.7
C=CC([O])c1ccccc1,C=CC([O-])c1ccccc1,55.7